Geometry, computed (isolated molecules, Å, at the energy minimum):

21
C7H10O4
C 0.078 1.682 0.200
H -2.640 3.308 -0.092
C -1.396 1.936 0.115
O -1.678 3.230 -0.084
H -2.081 -0.713 -0.229
H 1.990 -3.122 1.472
H 0.583 2.211 -0.607
H 3.216 -1.053 1.324
H -0.235 -0.312 0.907
C -0.812 -1.170 -1.569
O 1.756 0.106 0.592
C 0.396 0.196 0.171
H 0.466 -2.352 0.761
C 2.182 -1.113 1.016
H -0.821 -1.653 -2.536
H 1.043 -0.286 -1.877
C 0.226 -0.423 -1.182
O -2.265 1.103 0.243
C 1.489 -2.250 1.084
O -1.924 -1.441 -0.848
H 0.429 2.116 1.138

Structure: C=CO[C@H](/C=C\O)CC(=O)O

25
C11H12O2
H -1.578 3.561 1.294
C -2.198 -1.444 -1.632
H 2.876 0.175 1.391
C -1.284 -0.569 -2.209
H -1.173 -1.225 1.591
C 2.075 -0.281 0.818
H 0.383 0.747 -1.864
H 0.404 0.565 1.827
O 3.440 -2.142 0.187
C 2.280 -1.435 0.184
H 1.519 -1.929 -0.401
C -0.328 0.063 -1.423
C -2.157 -1.681 -0.262
H 4.093 -1.668 0.709
C 0.206 2.770 0.599
H 0.600 3.724 0.279
C 0.781 0.474 0.803
O 1.110 1.790 0.346
C -1.000 2.661 1.157
C -0.283 -0.172 -0.051
C -1.203 -1.044 0.524
H -1.439 1.723 1.456
H -2.942 -1.933 -2.244
H -2.868 -2.355 0.194
H -1.316 -0.378 -3.272

Structure: C=CO[C@H](/C=C/O)c1ccccc1

25
C11H12O2
H 2.488 0.498 0.148
C -1.565 1.587 1.583
C 2.521 1.010 -0.799
O -1.230 -1.314 -3.268
H -2.007 -2.876 -2.251
C -0.642 -1.898 -0.994
H 0.361 0.099 3.940
C -1.040 1.297 2.839
H -2.334 2.340 1.479
H 1.317 -1.298 -0.402
C 0.352 -0.833 -0.630
H 1.187 -1.093 1.940
H -0.577 -0.622 -3.103
C 0.410 -0.345 1.841
H -0.859 -2.604 -0.205
C -1.305 -2.061 -2.144
C -0.053 0.328 2.968
C -0.114 -0.060 0.585
C -1.110 0.907 0.461
H 3.324 1.707 -0.976
C 1.612 0.854 -1.759
H -1.522 1.123 -0.515
H -1.398 1.825 3.711
O 0.531 0.024 -1.763
H 1.655 1.407 -2.685

Structure: C=CO[C@H](/C=C\O)c1ccccc1

24
C7H11BO5
O -3.620 -0.703 -0.198
C 0.315 0.675 0.015
O 2.285 2.090 1.121
C -0.701 0.040 -0.554
O -2.826 -1.683 1.796
C -1.168 -1.322 -0.131
H 1.008 4.513 -0.328
H 0.837 -2.019 -1.679
C 0.831 -2.527 0.383
C 1.912 3.912 -0.408
H 2.733 4.401 0.103
H -2.010 -2.030 2.169
H 1.339 -3.021 1.198
O 0.648 1.942 -0.430
H -1.269 0.522 -1.339
H 0.933 0.284 0.806
H -1.226 -1.971 -1.014
O -0.309 -1.935 0.835
H -4.448 -0.684 0.287
H 2.224 -3.072 -1.050
B -2.610 -1.238 0.535
H 2.140 3.797 -1.465
C 1.308 -2.537 -0.859
C 1.675 2.567 0.205

Structure: C=CO[C@H](/C=C/OC(C)=O)B(O)O

30
C11H16O3
H -3.895 -0.364 0.636
C -1.925 0.254 -0.294
H -1.889 0.114 -2.473
H 4.242 3.108 0.172
H 0.703 0.393 -1.453
O 2.579 1.082 0.129
H 5.060 1.623 -0.286
H -1.859 1.809 -1.947
H 1.393 0.094 1.535
H 1.053 -3.958 1.022
H 5.353 2.330 1.325
H -0.359 -2.643 2.470
H -4.154 1.535 -0.979
C 0.549 0.073 -0.430
H -0.838 -1.499 -0.823
C 1.452 0.370 0.494
C -3.334 -0.375 -0.295
C 3.476 1.368 1.112
C 4.616 2.159 0.550
C 0.642 -3.033 0.651
H -1.859 1.061 0.437
O 3.346 1.030 2.256
C -3.726 0.628 -1.403
C -2.221 0.813 -1.704
H -3.296 -1.396 -0.678
H -4.364 0.275 -2.208
O -0.780 -1.153 1.201
H 0.905 -2.720 -0.347
C -0.144 -2.324 1.461
C -0.728 -0.655 -0.131

Structure: C=CO[C@H](/C=C/OC(C)=O)C1CCC1

26
C9H14O3
H 3.244 2.435 2.901
H 1.375 0.692 -0.646
H 2.371 3.800 2.224
H 4.054 3.488 1.717
C -0.363 0.264 0.525
H -4.031 -0.371 -2.267
O 3.215 1.903 -0.120
C 0.862 -2.711 -0.159
C 3.112 3.035 2.003
C -3.097 -0.838 -1.963
H -3.320 -1.831 -1.580
H -2.473 -0.950 -2.850
H -3.024 0.120 -0.028
O 1.388 1.669 1.191
C -0.411 -2.795 0.228
H -0.435 -0.775 -1.341
C -2.390 0.001 -0.909
O -1.394 -1.869 0.125
H -0.801 -3.692 0.687
H 1.493 -3.572 -0.009
H 1.301 -1.832 -0.600
C -1.069 -0.607 -0.464
C 2.624 2.159 0.893
C 0.808 0.829 0.263
H -2.182 1.000 -1.293
H -0.857 0.447 1.472

Structure: C=CO[C@H](/C=C/OC(C)=O)CC